## Geometry, computed (gas phase, Å, at the energy minimum)

### COC(=O)c1cc(/N=C/N(c2ncns2)[C@H](C)C(N)=O)co1, C12H13N5O4S

35
COC(=O)c1cc(/N=C/N(c2ncns2)[C@H](C)C(N)=O)co1 C12H13N5O4S
C 3.0966 -5.5406 3.3082
O 2.6135 -4.5831 2.3586
C 2.1875 -3.4415 2.9064
O 2.1977 -3.2010 4.0885
C 1.6923 -2.4911 1.9056
C 1.1724 -1.2470 2.0796
C 0.8297 -0.7855 0.7746
N 0.2834 0.4649 0.4733
C -0.6472 0.5047 -0.3983
N -1.1680 1.7064 -0.8058
C -0.5822 2.8868 -0.4081
N -0.9442 4.0465 -0.9170
C -0.1991 5.0176 -0.3125
N 0.6875 4.6958 0.5895
S 0.6678 3.0471 0.7696
C -2.2579 1.7543 -1.7972
C -3.3184 0.7003 -1.5534
C -1.6276 1.6089 -3.1872
N -1.2145 2.7784 -3.7254
O -1.5020 0.5229 -3.7207
C 1.1903 -1.7826 -0.0879
O 1.7162 -2.8302 0.5899
H 2.3107 -5.8015 4.0117
H 3.9439 -5.1348 3.8542
H 3.3921 -6.4026 2.7227
H 1.0420 -0.7366 3.0168
H -1.0862 -0.3703 -0.8689
H -0.3485 6.0497 -0.5923
H -2.6899 2.7460 -1.6966
H -3.6480 0.7286 -0.5165
H -4.1708 0.9094 -2.1966
H -2.9634 -0.2950 -1.8052
H -0.6590 2.7393 -4.5616
H -1.1718 3.5969 -3.1380
H 1.1752 -1.8610 -1.1599

Rotational constants (GHz): 0.488, 0.116, 0.100

### CC(=O)CC(=O)NCCC#N, C7H10N2O2

21
CC(=O)CC(=O)NCCC#N C7H10N2O2
C -0.3018 -1.3594 3.3981
C 0.1160 -0.8255 2.0571
O 1.2798 -0.5921 1.8018
C -1.0056 -0.6332 1.0571
C -0.8478 0.3679 -0.0754
O -1.8386 0.8317 -0.6199
N 0.4073 0.6679 -0.4608
C 0.6309 1.5729 -1.5623
C 0.3172 0.9245 -2.9132
C 1.1733 -0.2345 -3.1588
N 1.8682 -1.1445 -3.3192
H -0.9597 -2.2196 3.2768
H -0.8700 -0.5915 3.9244
H 0.5736 -1.6302 3.9792
H -1.9333 -0.3889 1.5713
H -1.1714 -1.6107 0.5924
H 1.1704 0.2725 0.0688
H 1.6687 1.8953 -1.5303
H -0.0137 2.4428 -1.4487
H 0.4611 1.6458 -3.7168
H -0.7246 0.6088 -2.9218

Rotational constants (GHz): 1.874, 0.592, 0.512

### CC(=O)Nc1cncc(S)c1C(=O)Nc1cc[nH]n1, C11H11N5O2S

30
CC(=O)Nc1cncc(S)c1C(=O)Nc1cc[nH]n1 C11H11N5O2S
C -3.5681 1.3232 1.9171
C -2.1649 1.2687 2.4695
O -1.9354 1.2719 3.6615
N -1.1948 1.1835 1.5005
C 0.1829 1.0747 1.6907
C 0.8078 1.4641 2.8805
N 2.1284 1.4186 3.0449
C 2.8834 0.9918 2.0414
C 2.3670 0.5582 0.8197
S 3.4706 0.0558 -0.4697
C 0.9787 0.5758 0.6411
C 0.3092 0.1135 -0.6176
O -0.6245 0.7296 -1.1193
N 0.7835 -1.0455 -1.1304
C 0.3471 -1.6472 -2.3103
C -0.6192 -1.2248 -3.2446
C -0.6022 -2.2208 -4.1956
N 0.3155 -3.1264 -3.8012
N 0.9154 -2.7992 -2.6436
H -4.1699 1.9521 2.5654
H -3.9859 0.3173 1.9346
H -3.6040 1.6972 0.8963
H -1.4846 1.1654 0.5328
H 0.2161 1.8190 3.7070
H 3.9541 0.9984 2.2059
H 4.5780 0.2806 0.2450
H 1.5201 -1.5357 -0.6469
H -1.2199 -0.3383 -3.2131
H -1.1653 -2.3442 -5.1030
H 0.5809 -3.9774 -4.2587

Rotational constants (GHz): 0.476, 0.236, 0.166

### NCCCCOO, C4H11NO2

18
NCCCCOO C4H11NO2
N -1.7761 0.7507 -1.8897
C -1.5571 -0.5265 -1.2096
C -0.6941 -0.3299 0.0267
C 0.7038 0.1714 -0.3099
C 1.5467 0.4649 0.9110
O 1.7358 -0.7716 1.5862
O 2.6006 -0.4829 2.7153
H -2.3745 1.3419 -1.3268
H -2.2571 0.6076 -2.7668
H -1.0401 -1.1884 -1.9067
H -2.4879 -1.0275 -0.9224
H -0.6303 -1.2721 0.5720
H -1.1859 0.3862 0.6937
H 0.6279 1.0856 -0.8984
H 1.2200 -0.5655 -0.9293
H 2.5204 0.8710 0.6338
H 1.0456 1.1715 1.5786
H 2.0023 -0.6864 3.4422

Rotational constants (GHz): 9.129, 0.932, 0.891